# Calculated tautomeric equilibria (isolated molecules, 298.15 K, machine-learned potential, ±0.018 eV)

tautomer A: tautomer B | ΔH (A to B) (eV) | ΔG (A to B) (eV)
C#CCN=CCC(=O)O: C#CCNC=CC(=O)O | -0.260 | -0.250
C#CCN=CCC(=O)O: C#CCN=CC=C(O)O | 0.308 | 0.336
O=C(C=CO)C[N+](=O)[O-]: [O-][N+](O)=C=C(O)C=CO | 2.489 | 2.441
O=C(C=CO)C[N+](=O)[O-]: O=CC=C(O)C=[N+]([O-])O | 0.329 | 0.353
O=C(C=CO)C[N+](=O)[O-]: O=C(C=CO)C=[N+]([O-])O | 0.138 | 0.193
O=C(C=CO)C[N+](=O)[O-]: O=CCC(=O)C[N+](=O)[O-] | 0.197 | 0.158
Cc1ccc(O)nn1: Cc1ccc(=O)[nH]n1 | -0.265 | -0.256
CSCC(=O)CN(C)C: CSCC(O)=CN(C)C | 0.293 | 0.287
CSCC(=O)CN(C)C: CSC=C(O)CN(C)C | 0.318 | 0.334
CCOc1nnc(O)s1: CCOc1n[nH]c(=O)s1 | -0.518 | -0.528